Relaxed molecules, computed positions (Å). Atoms in the order of the SMILES, hydrogens last

**C=C(/C=C/C=O)C1CCC1**

atom  x (Å)   y (Å)   z (Å)
C1    0.039   1.540   -1.761
C2    0.141   0.908   -0.581
C3    -0.043  1.676   0.646
C4    0.076   1.202   1.899
C5    -0.136  2.093   3.040
O6    -0.051  1.749   4.199
C7    0.441   -0.553  -0.465
C8    -0.649  -1.512  0.090
C9    -0.120  -2.583  -0.885
C10   0.505   -1.447  -1.722
H11   -0.181  2.598   -1.804
H12   0.181   1.023   -2.697
H13   -0.293  2.726   0.521
H14   0.322   0.172   2.117
H15   -0.387  3.138   2.777
H16   1.354   -0.688  0.119
H17   -1.641  -1.165  -0.199
H18   -0.644  -1.736  1.154
H19   0.647   -3.196  -0.416
H20   -0.845  -3.230  -1.372
H21   -0.198  -1.103  -2.481
H22   1.478   -1.610  -2.179

Double bonds: C1=C2, C3=C4, C5=O6

Angles: C1–C2–C3 119°, C1–C2–C7 123°, C3–C2–C7 118°, C2–C3–C4 126°, C3–C4–C5 120°, C4–C5–O6 124°, C2–C7–C8 119°, C2–C7–C10 121°, C8–C7–C10 88°, C7–C8–C9 88°, C8–C9–C10 88°, C7–C10–C9 88°

**F[C@@H](Cl)Cc1cccs1**

atom  x (Å)   y (Å)   z (Å)
F1    -1.952  -1.030  1.175
C2    -1.734  -1.334  -0.137
Cl3   -3.274  -1.856  -0.851
C4    -1.194  -0.120  -0.862
C5    0.155   0.269   -0.345
C6    0.453   1.044   0.742
C7    1.850   1.151   0.978
C8    2.588   0.450   0.069
S9    1.589   -0.334  -1.078
H10   -1.060  -2.186  -0.178
H11   -1.905  0.694   -0.724
H12   -1.156  -0.349  -1.927
H13   -0.306  1.513   1.350
H14   2.286   1.722   1.783
H15   3.660   0.363   0.005

Aromatic bonds: C5:C6, C5:S9, C6:C7, C7:C8, C8:S9

Angles: F1–C2–Cl3 108°, F1–C2–C4 110°, Cl3–C2–C4 111°, C2–C4–C5 111°, C4–C5–C6 128°, C4–C5–S9 121°, C6–C5–S9 111°, C5–C6–C7 113°, C6–C7–C8 112°, C7–C8–S9 111°, C5–S9–C8 92°

**CC(C)(C)c1ccc(OC(F)(F)F)cc1**

atom  x (Å)   y (Å)   z (Å)
C1    1.979   -1.670  -1.296
C2    1.411   -0.253  -1.287
C3    2.501   0.703   -0.790
C4    1.026   0.119   -2.723
C5    0.189   -0.130  -0.384
C6    -0.304  -1.198  0.366
C7    -1.417  -1.053  1.192
C8    -2.037  0.177   1.270
O9    -3.192  0.318   2.053
C10   -2.991  0.687   3.332
F11   -2.376  1.867   3.434
F12   -4.172  0.780   3.915
F13   -2.254  -0.194  4.009
C14   -1.584  1.261   0.535
C15   -0.476  1.098   -0.282
H16   2.304   -1.978  -0.302
H17   2.846   -1.706  -1.956
H18   1.250   -2.393  -1.663
H19   2.797   0.453   0.229
H20   3.381   0.631   -1.431
H21   2.161   1.737   -0.800
H22   1.897   0.038   -3.375
H23   0.250   -0.547  -3.101
H24   0.654   1.141   -2.788
H25   0.172   -2.165  0.316
H26   -1.797  -1.883  1.767
H27   -2.095  2.210   0.607
H28   -0.125  1.948   -0.850

Aromatic bonds: C5:C6, C5:C15, C6:C7, C7:C8, C8:C14, C14:C15

Angles: C1–C2–C3 108°, C1–C2–C4 108°, C1–C2–C5 112°, C3–C2–C4 109°, C3–C2–C5 109°, C4–C2–C5 110°, C2–C5–C6 123°, C2–C5–C15 120°, C6–C5–C15 118°, C5–C6–C7 121°, C6–C7–C8 119°, C7–C8–O9 119°, C7–C8–C14 121°, O9–C8–C14 119°, C8–O9–C10 116°, O9–C10–F11 113°, O9–C10–F12 108°, O9–C10–F13 113°, F11–C10–F12 108°, F11–C10–F13 107°, F12–C10–F13 108°, C8–C14–C15 119°, C5–C15–C14 122°

**CC(C)(C)/C=N/C(=O)COc1ccccc1**

atom  x (Å)   y (Å)   z (Å)
C1    2.835   -1.074  -1.331
C2    1.508   -1.394  -0.637
C3    1.090   -2.829  -0.917
C4    1.651   -1.161  0.871
C5    0.487   -0.416  -1.137
N6    -0.633  -0.760  -1.628
C7    -1.513  0.218   -2.088
O8    -1.345  0.856   -3.101
C9    -2.802  0.329   -1.284
O10   -2.635  0.060   0.090
C11   -1.857  0.928   0.798
C12   -1.329  2.109   0.283
C13   -0.526  2.909   1.098
C14   -0.252  2.544   2.406
C15   -0.793  1.363   2.912
C16   -1.590  0.556   2.117
H17   3.617   -1.729  -0.947
H18   3.138   -0.042  -1.147
H19   2.761   -1.223  -2.408
H20   1.851   -3.512  -0.538
H21   0.141   -3.061  -0.437
H22   0.973   -3.000  -1.987
H23   2.443   -1.798  1.267
H24   0.722   -1.397  1.389
H25   1.905   -0.123  1.089
H26   0.753   0.641   -1.031
H27   -3.493  -0.427  -1.651
H28   -3.231  1.315   -1.463
H29   -1.525  2.420   -0.733
H30   -0.120  3.825   0.693
H31   0.372   3.169   3.028
H32   -0.589  1.067   3.932
H33   -2.014  -0.364  2.490

Double bonds: C5=N6, C7=O8
Aromatic bonds: C11:C12, C11:C16, C12:C13, C13:C14, C14:C15, C15:C16

Angles: C1–C2–C3 111°, C1–C2–C4 109°, C1–C2–C5 108°, C3–C2–C4 111°, C3–C2–C5 112°, C4–C2–C5 107°, C2–C5–N6 124°, C5–N6–C7 120°, N6–C7–O8 124°, N6–C7–C9 114°, O8–C7–C9 121°, C7–C9–O10 114°, C9–O10–C11 117°, O10–C11–C12 124°, O10–C11–C16 115°, C12–C11–C16 120°, C11–C12–C13 119°, C12–C13–C14 121°, C13–C14–C15 119°, C14–C15–C16 121°, C11–C16–C15 120°

**O/N=C\CF**

atom  x (Å)   y (Å)   z (Å)
O1    1.287   0.694   0.912
N2    -0.060  0.590   1.298
C3    -0.727  0.020   0.374
C4    -0.150  -0.457  -0.917
F5    -1.159  -1.021  -1.677
H6    1.687   1.128   1.667
H7    -1.783  -0.116  0.562
H8    0.618   -1.208  -0.745
H9    0.288   0.369   -1.476

Double bond: N2=C3

Angles: O1–N2–C3 110°, N2–C3–C4 125°, C3–C4–F5 109°

**C=C(C)C#CC[S@@](C)=O**

atom  x (Å)   y (Å)   z (Å)
C1    -1.009  2.255   1.741
C2    -0.561  1.998   0.505
C3    0.041   3.049   -0.384
C4    -0.635  0.674   -0.037
C5    -0.693  -0.422  -0.544
C6    -0.673  -1.753  -1.121
S7    1.036   -2.388  -1.284
C8    1.367   -2.490  0.477
O9    0.897   -3.779  -1.769
H10   -0.954  3.254   2.147
H11   -1.437  1.477   2.356
H12   0.030   4.018   0.110
H13   -0.513  3.121   -1.319
H14   1.070   2.791   -0.634
H15   -1.063  -1.763  -2.138
H16   -1.221  -2.484  -0.526
H17   2.375   -2.883  0.581
H18   1.297   -1.498  0.919
H19   0.648   -3.178  0.920

Double bonds: C1=C2, S7=O9
Triple bond: C4#C5

Angles: C1–C2–C3 123°, C1–C2–C4 121°, C3–C2–C4 116°, C2–C4–C5 177°, C4–C5–C6 176°, C5–C6–S7 112°, C6–S7–C8 96°, C6–S7–O9 106°, C8–S7–O9 107°